Computed reaction energies (gas phase, 298.15 K, ±3 kJ/mol)

reaction: type | reaction enthalpy (kJ/mol)
- Cc1cc(Cl)cc(C(=O)NCBr)c1 + Cl -> Cc1cccc(C(=O)NCBr)c1 + ClCl: reverse of the chlorination of the aromatic ring | 121
- ClC1Cc2nn[nH]c2C1 + Cl -> C1Cc2nn[nH]c2C1 + ClCl: reverse of the chlorination of a saturated carbon | 124